Reaction thermochemistry, computed (isolated molecules, 298.15 K, ±5 kJ/mol):

reaction                                                                                   type                                ΔH (kJ/mol)  Gibbs energy of reaction (kJ/mol)  log10 K
CCc1nc(C#Cc2nc(S)nnc2OCCNC)[nH]c1Br + ClCl → CCc1nc(C#Cc2nc(S)nnc2OC(Cl)CNC)[nH]c1Br + Cl  chlorination of a saturated carbon  -102         -103                               18.0
CCc1nc(C#Cc2nc(S)nnc2OCCNC)[nH]c1Br + ClCl → CCc1nc(C#Cc2nc(S)nnc2OCC(Cl)NC)[nH]c1Br + Cl  chlorination of a saturated carbon  -124         -124                               21.7